**Computed geometry and vibrations (gas phase, Å, at the energy minimum)**

**CCCOc1cccc(C(C)C)c1, C12H18O**

31
CCCOc1cccc(C(C)C)c1 C12H18O
C -1.502 -3.050 2.960
C -0.278 -2.165 3.143
C -0.119 -1.153 2.031
O 0.082 -1.872 0.824
C 0.238 -1.153 -0.320
C 0.424 -1.904 -1.483
C 0.589 -1.255 -2.692
C 0.571 0.138 -2.759
C 0.388 0.892 -1.607
C 0.371 2.402 -1.669
C 1.511 3.009 -0.854
C -0.975 2.968 -1.219
C 0.221 0.236 -0.381
H -2.412 -2.449 2.925
H -1.600 -3.758 3.781
H -1.434 -3.611 2.031
H -0.341 -1.619 4.086
H 0.626 -2.775 3.186
H -1.018 -0.533 1.945
H 0.736 -0.498 2.218
H 0.436 -2.982 -1.411
H 0.736 -1.836 -3.593
H 0.700 0.637 -3.710
H 0.520 2.678 -2.716
H 1.527 4.093 -0.966
H 2.475 2.615 -1.172
H 1.390 2.785 0.207
H -1.158 2.741 -0.168
H -1.792 2.545 -1.801
H -0.991 4.052 -1.335
H 0.078 0.821 0.516

Frequencies (harmonic, cm-1): 32, 48, 60, 106, 121, 147, 185, 232, 240, 247, 267, 302, 310, 328, 425, 445, 470, 477, 564, 607, 634, 713, 718, 783, 800, 867, 889, 898, 910, 932, 940, 951, 973, 986, 1008, 1022, 1094, 1099, 1104, 1140, 1144, 1172, 1178, 1182, 1225, 1279, 1291, 1298, 1317, 1351, 1356, 1381, 1387, 1401, 1417, 1420, 1427, 1479, 1486, 1492, 1497, 1504, 1509, 1512, 1517, 1522, 1534, 1644, 1649, 3000, 3030, 3032, 3036, 3040, 3042, 3054, 3088, 3102, 3107, 3115, 3116, 3117, 3133, 3176, 3192, 3205, 3208
Zero-point energy: 720.4 kJ/mol
Entropy at 298.15 K (vibrations below 60 cm^-1 counted as 60): 488.7 J/(mol K)
Rotational constants (GHz): 1.248, 0.424, 0.349

**CCCOc1cccc(C2CC2)c1, C12H16O**

29
CCCOc1cccc(C2CC2)c1 C12H16O
C 4.324 -2.346 0.920
C 3.485 -1.142 0.517
C 2.011 -1.471 0.542
O 1.298 -0.308 0.156
C -0.060 -0.391 0.115
C -0.785 -1.540 0.423
C -2.176 -1.495 0.340
C -2.835 -0.337 -0.041
C -2.107 0.817 -0.349
C -2.828 2.049 -0.754
C -2.241 2.976 -1.789
C -2.309 3.408 -0.357
C -0.720 0.776 -0.267
H 4.078 -2.677 1.929
H 4.158 -3.185 0.244
H 5.385 -2.106 0.899
H 3.752 -0.809 -0.486
H 3.668 -0.306 1.192
H 1.789 -2.291 -0.149
H 1.704 -1.780 1.546
H -0.294 -2.452 0.721
H -2.745 -2.384 0.577
H -3.914 -0.320 -0.101
H -3.904 1.943 -0.774
H -2.919 3.434 -2.493
H -1.276 2.705 -2.191
H -1.390 3.430 0.210
H -3.034 4.160 -0.085
H -0.115 1.643 -0.496

Frequencies (harmonic, cm-1): 38, 57, 87, 92, 133, 161, 168, 228, 251, 300, 315, 350, 387, 470, 488, 543, 613, 628, 706, 729, 771, 784, 796, 832, 873, 886, 889, 915, 924, 932, 955, 980, 1012, 1052, 1061, 1075, 1080, 1096, 1116, 1134, 1160, 1185, 1194, 1198, 1208, 1236, 1267, 1277, 1327, 1329, 1338, 1350, 1416, 1420, 1435, 1476, 1487, 1502, 1510, 1511, 1516, 1528, 1536, 1630, 1663, 3000, 3039, 3042, 3055, 3094, 3117, 3124, 3143, 3146, 3170, 3178, 3184, 3195, 3224, 3229, 3243
Zero-point energy: 662.7 kJ/mol
Entropy at 298.15 K (vibrations below 60 cm^-1 counted as 60): 470.2 J/(mol K)
Rotational constants (GHz): 1.701, 0.355, 0.302

**CCOc1cccc(C#N)c1, C9H9NO**

20
CCOc1cccc(C#N)c1 C9H9NO
C 0.033 -2.412 2.550
C -0.436 -1.381 1.555
O 0.712 -0.931 0.841
C 0.524 0.008 -0.116
C 1.674 0.421 -0.796
C 1.590 1.376 -1.793
C 0.363 1.940 -2.135
C -0.775 1.524 -1.454
C -2.052 2.090 -1.786
N -3.084 2.543 -2.050
C -0.709 0.559 -0.441
H 0.502 -3.248 2.037
H 0.755 -1.976 3.237
H -0.813 -2.785 3.124
H -1.156 -1.809 0.853
H -0.906 -0.533 2.059
H 2.621 -0.022 -0.521
H 2.485 1.685 -2.313
H 0.287 2.685 -2.912
H -1.616 0.264 0.062

Frequencies (harmonic, cm-1): 67, 108, 108, 148, 194, 234, 259, 339, 392, 421, 462, 479, 570, 602, 623, 696, 726, 806, 836, 878, 903, 916, 983, 995, 1014, 1088, 1102, 1151, 1180, 1187, 1189, 1298, 1313, 1315, 1360, 1406, 1436, 1466, 1494, 1510, 1524, 1535, 1636, 1647, 2281, 3019, 3055, 3064, 3137, 3142, 3197, 3211, 3220, 3230
Zero-point energy: 419.6 kJ/mol
Entropy at 298.15 K (vibrations below 60 cm^-1 counted as 60): 413.6 J/(mol K)
Rotational constants (GHz): 1.954, 0.669, 0.501

**CCOc1cccc(Cc2ccccc2)c1, C15H16O**

32
CCOc1cccc(Cc2ccccc2)c1 C15H16O
C 2.382 -1.007 3.736
C 1.550 -0.447 2.609
O 0.186 -0.634 2.956
C -0.747 -0.201 2.067
C -2.079 -0.431 2.426
C -3.093 -0.025 1.580
C -2.800 0.615 0.374
C -1.480 0.848 0.017
C -1.132 1.547 -1.275
C -0.212 0.739 -2.158
C -0.580 -0.544 -2.568
C 0.258 -1.295 -3.381
C 1.482 -0.777 -3.794
C 1.860 0.496 -3.388
C 1.014 1.248 -2.575
C -0.449 0.434 0.868
H 2.161 -2.061 3.884
H 3.440 -0.902 3.503
H 2.175 -0.475 4.662
H 1.763 -0.962 1.669
H 1.751 0.618 2.468
H -2.286 -0.931 3.361
H -4.122 -0.208 1.855
H -3.599 0.931 -0.283
H -2.054 1.771 -1.814
H -0.656 2.505 -1.053
H -1.524 -0.957 -2.236
H -0.041 -2.287 -3.690
H 2.136 -1.364 -4.424
H 2.810 0.907 -3.701
H 1.312 2.240 -2.261
H 0.575 0.607 0.568

Frequencies (harmonic, cm-1): 9, 13, 50, 68, 114, 131, 194, 225, 237, 260, 291, 322, 359, 410, 442, 453, 471, 550, 561, 602, 628, 645, 705, 711, 735, 776, 797, 827, 838, 859, 873, 895, 913, 922, 946, 987, 987, 1001, 1005, 1014, 1019, 1050, 1092, 1095, 1103, 1152, 1172, 1177, 1189, 1195, 1198, 1200, 1228, 1293, 1296, 1312, 1335, 1350, 1362, 1370, 1404, 1434, 1474, 1482, 1493, 1494, 1510, 1526, 1532, 1536, 1632, 1645, 1650, 1655, 3014, 3037, 3053, 3057, 3081, 3133, 3140, 3169, 3171, 3178, 3185, 3193, 3194, 3203, 3206, 3210
Zero-point energy: 710.0 kJ/mol
Entropy at 298.15 K (vibrations below 60 cm^-1 counted as 60): 500.7 J/(mol K)
Rotational constants (GHz): 0.720, 0.332, 0.257